Reaction energies, calculated (isolated molecules, 298.15 K, machine-learned potential, ±3 kJ/mol):

reaction: heat of reaction (kJ/mol) | ΔG (kJ/mol) | log10 K
- NCC(O)c1ccncc1 + O[N+](=O)[O-] (nitric acid) -> NCC(O)c1ccncc1[N+](=O)[O-] + O (water): -109.8 | -101.4 | 17.8
- NCC(O)c1ccncc1 -> NC=Cc1ccncc1 + O (water): 17.9 | -31.3 | 5.5
- NCC(O)c1ccncc1 + ClCl (chlorine) -> NCC(O)c1ccnc(Cl)c1 + Cl (hydrogen chloride): -130.0 | -127.6 | 22.4
- NCC(O)c1ccncc1 -> NCC(=O)c1ccncc1 + [H][H] (hydrogen): 69.2 | 29.8 | -5.2
- c1ccc(Cc2csc(-c3ccccc3)n2)cc1 + O[N+](=O)[O-] (nitric acid) -> O=[N+]([O-])c1cccc(Cc2csc(-c3ccccc3)n2)c1 + O (water): -127.6 | -119.5 | 20.9
- c1ccc(Cc2csc(-c3ccccc3)n2)cc1 + ClCl (chlorine) -> Clc1ccccc1Cc1csc(-c2ccccc2)n1 + Cl (hydrogen chloride): -124.3 | -120.3 | 21.1
- c1ccc(Cc2csc(-c3ccccc3)n2)cc1 + C (methane) -> Cc1ccccc1 (toluene) + Cc1csc(-c2ccccc2)n1: 12.6 | -2.6 | 0.5
- c1ccc(Cc2csc(-c3ccccc3)n2)cc1 + O[N+](=O)[O-] (nitric acid) -> O=[N+]([O-])c1ccc(Cc2csc(-c3ccccc3)n2)cc1 + O (water): -128.3 | -120.8 | 21.2
- CP(C)CC(=O)C(O)[SiH3] + NO (hydroxylamine) -> CP(C)CC(=NO)C(O)[SiH3] + O (water): -32.9 | -27.7 | 4.9
- CP(C)CC(=O)C(O)[SiH3] + C#N (hydrogen cyanide) -> CP(C)CC(O)(C#N)C(O)[SiH3]: -31.0 | 15.8 | -2.8
- CP(C)CC(=O)C(O)[SiH3] + [H][H] (hydrogen) -> CP(C)CC(O)C(O)[SiH3]: -46.4 | -11.3 | 2.0
- CP(C)CC(=O)C(O)[SiH3] + C (methane) -> CC(=O)CP(C)C + OC[SiH3]: 38.3 | 23.3 | -4.1
- COc1ccc(C(F)(F)F)nc1 + ClCl (chlorine) -> FC(F)(F)c1ccc(OCCl)cn1 + Cl (hydrogen chloride): -122.1 | -118.8 | 20.8
- COc1ccc(C(F)(F)F)nc1 + O[N+](=O)[O-] (nitric acid) -> COc1cnc(C(F)(F)F)c([N+](=O)[O-])c1 + O (water): -83.9 | -77.2 | 13.5
- COc1ccc(C(F)(F)F)nc1 + ClCl (chlorine) -> COc1cnc(C(F)(F)F)c(Cl)c1 + Cl (hydrogen chloride): -103.2 | -100.5 | 17.6
- COc1ccc(C(F)(F)F)nc1 + ClCl (chlorine) -> COc1cnc(C(F)(F)F)cc1Cl + Cl (hydrogen chloride): -111.9 | -109.4 | 19.2